Calculated geometry (gas phase, Å, at the energy minimum):

O=C(O)CNS(=O)(=O)CC(F)(F)F, C4H6F3NO4S

19
C4H6F3NO4S
O -2.398 1.276 -0.450
H 0.163 1.775 -0.004
H 0.867 0.068 -2.328
C -1.409 -0.087 2.044
F -0.571 0.957 2.134
O -1.394 -0.531 -1.851
F -2.631 0.358 2.313
S -1.379 0.321 -0.709
H 1.800 1.449 -1.792
H -0.399 -1.339 0.652
C 1.190 0.617 -1.445
C 2.058 -0.298 -0.610
O 1.801 -0.693 0.496
N 0.028 1.129 -0.766
O 3.174 -0.625 -1.278
H 3.681 -1.219 -0.710
F -1.073 -0.948 3.009
H -2.181 -1.437 0.592
C -1.325 -0.775 0.701

Rotational constants (GHz): 1.028, 0.542, 0.412

O=C(O)CNS(=O)(=O)CC1CC1, C6H11NO4S

23
C6H11NO4S
H -1.004 2.856 0.467
N -1.218 -0.805 -0.468
H 0.146 1.818 -0.500
O -1.714 -1.165 1.919
O 1.195 -0.302 -1.783
H 1.321 -0.100 0.601
O 0.769 -1.914 -3.283
C 0.027 1.279 1.640
C 0.596 -0.089 1.414
O 0.036 -2.539 0.786
S -0.634 -1.292 0.991
H -0.870 -2.627 -1.496
H 1.059 -0.499 2.314
C -0.147 2.201 0.466
H 1.638 -1.629 -3.592
H 0.821 3.288 2.151
H -0.708 1.341 2.428
C 0.940 2.462 1.468
C 0.471 -1.158 -2.214
C -0.879 -1.549 -1.659
H 1.957 2.264 1.163
H -1.624 -1.337 -2.425
H -2.176 -0.504 -0.388

Rotational constants (GHz): 1.107, 0.663, 0.487

O=C(O)CNS(=O)(=O)CCO, C4H9NO5S

20
C4H9NO5S
C 0.259 -1.501 -0.072
C -0.933 1.536 0.955
H 2.805 -1.538 -0.440
H 1.178 -0.288 -1.601
O -2.913 1.922 -0.255
O -1.156 1.143 -1.417
C 1.108 -1.344 -1.327
H -0.966 2.563 1.320
O 0.051 -0.799 2.418
O 2.244 -0.509 1.258
C -1.648 1.494 -0.377
H 0.996 1.455 0.138
S 0.813 -0.467 1.259
H 0.324 -2.519 0.311
H -3.309 1.893 -1.136
H 0.602 -1.854 -2.145
N 0.432 1.078 0.886
O 2.375 -1.943 -1.200
H -1.474 0.930 1.679
H -0.786 -1.254 -0.255

Rotational constants (GHz): 1.501, 0.683, 0.537

O=C(O)CNS(=O)(=O)CCl, C3H6ClNO4S

16
C3H6ClNO4S
C -1.596 -0.622 -0.517
O 1.693 1.465 1.944
O -1.965 0.523 -0.539
O -2.043 -1.570 -1.348
S 1.442 0.475 0.951
C -0.607 -1.182 0.478
H -1.134 -1.898 1.110
Cl 1.117 0.395 -1.997
O 2.316 -0.620 0.712
H 2.226 1.981 -0.654
H 0.444 2.072 -0.482
H -2.680 -1.150 -1.940
H -0.671 0.578 1.597
C 1.303 1.414 -0.569
H 0.180 -1.725 -0.040
N -0.024 -0.138 1.293

Rotational constants (GHz): 1.453, 0.801, 0.648

O=C(O)CNS(=O)(=O)CF, C3H6FNO4S

16
C3H6FNO4S
H 2.049 2.062 -1.906
H 1.603 -0.493 0.418
H -1.953 0.841 2.097
N -0.186 -1.263 -0.321
F -0.222 1.448 1.249
O -0.019 1.068 -1.775
C 1.000 0.644 -1.296
S -0.958 -1.037 1.094
C 1.112 -0.659 -0.539
O -2.209 -1.707 0.984
H -1.937 0.974 0.298
O -0.022 -1.301 2.132
C -1.372 0.703 1.187
H 1.745 -1.333 -1.116
H -0.821 -1.194 -1.106
O 2.188 1.250 -1.402

Rotational constants (GHz): 2.097, 0.818, 0.758

O=C(O)CNS(=O)(=O)CO, C3H7NO5S

17
C3H7NO5S
N -0.141 -0.637 -0.416
O 2.620 -1.297 1.833
H -2.738 0.937 -1.922
H -0.677 -1.489 -0.313
H 1.802 -1.317 -0.729
H -0.117 1.913 -1.631
O -1.889 1.195 -2.296
H 2.651 -1.784 2.667
O -0.290 1.319 1.147
H 1.688 0.243 0.071
C 1.379 -1.439 1.344
O 0.510 -2.070 1.879
C 1.239 -0.744 0.008
S -1.024 0.630 0.132
H -1.535 2.660 -0.851
C -1.125 1.736 -1.267
O -2.353 0.143 0.342

Rotational constants (GHz): 2.640, 0.653, 0.632